Conformers of O=CCOP(=O)(O)O (calculated, isolated molecules, atoms numbered as in the SMILES, hydrogens last, machine-learned potential, ±0.1 kcal/mol)

conformer: shape | relative energy (kcal/mol)
1: O1-C2-C3-O4 -8°; C2-C3-O4-P5 73°; C3-O4-P5-O6 26°; O4-P5-O7-H12 -105°; O4-P5-O8-H13 50°; hydrogen bond O8-H···O1 1.97 Å | 0.00
2: O1-C2-C3-O4 7°; C2-C3-O4-P5 -71°; C3-O4-P5-O6 -24°; O4-P5-O7-H12 -77°; O4-P5-O8-H13 -52°; hydrogen bond O8-H···O1 1.97 Å | 0.66
3: O1-C2-C3-O4 -8°; C2-C3-O4-P5 71°; C3-O4-P5-O6 141°; O4-P5-O7-H12 39°; O4-P5-O8-H13 141°; hydrogen bond O7-H···O1 1.89 Å | 2.79
4: O1-C2-C3-O4 -15°; C2-C3-O4-P5 88°; C3-O4-P5-O6 177°; O4-P5-O7-H12 -33°; O4-P5-O8-H13 108°; hydrogen bond O7-H···O1 1.91 Å | 3.06